Geometry and vibrations (computed, gas phase, Å, at the energy minimum):

**CO/C=C/C=C\C=C/C1CCC1, C11H16O**

Vibrational wavenumbers, cm⁻¹: 23, 34, 63, 77, 113, 160, 183, 213, 245, 268, 302, 336, 381, 422, 499, 550, 618, 638, 710, 752, 790, 791, 810, 839, 912, 937, 942, 950, 974, 983, 984, 1001, 1018, 1037, 1107, 1135, 1181, 1184, 1203, 1210, 1236, 1252, 1254, 1256, 1267, 1271, 1282, 1291, 1310, 1349, 1363, 1411, 1472, 1482, 1487, 1492, 1503, 1516, 1517, 1622, 1680, 1690, 3023, 3054, 3057, 3068, 3082, 3092, 3116, 3119, 3128, 3134, 3149, 3163, 3167, 3187, 3194, 3214
Zero-point energy: 643.1 kJ/mol
Entropy at 298.15 K (vibrations below 60 cm^-1 counted as 60): 474.1 J/(mol K)
Rotational constants (GHz): 3.577, 0.247, 0.240

28
C11H16O
C -1.394 4.559 -2.376
O -0.859 5.107 -1.185
C -0.389 4.218 -0.287
C -0.362 2.878 -0.390
C 0.181 2.074 0.685
C 0.277 0.727 0.717
C -0.152 -0.171 -0.338
C -0.056 -1.514 -0.321
C 0.504 -2.367 0.757
C -0.357 -3.543 1.289
C 0.932 -4.384 1.397
C 1.577 -3.422 0.377
H -1.729 5.400 -2.973
H -2.237 3.903 -2.155
H -0.633 3.998 -2.920
H -0.008 4.724 0.590
H -0.746 2.389 -1.273
H 0.542 2.623 1.547
H 0.710 0.284 1.603
H -0.591 0.280 -1.219
H -0.423 -2.055 -1.188
H 0.864 -1.775 1.598
H -1.006 -3.922 0.498
H -0.950 -3.372 2.185
H 0.877 -5.439 1.142
H 1.389 -4.279 2.380
H 2.622 -3.148 0.502
H 1.417 -3.770 -0.644

**CO/C=C/C=C\C=C\C1CCC1, C11H16O**

Vibrational wavenumbers, cm⁻¹: 32, 48, 59, 94, 117, 168, 176, 191, 260, 271, 299, 320, 384, 395, 438, 520, 608, 642, 679, 768, 789, 802, 839, 858, 913, 938, 942, 950, 976, 983, 993, 1004, 1037, 1043, 1109, 1162, 1184, 1185, 1203, 1212, 1232, 1252, 1255, 1257, 1263, 1268, 1283, 1291, 1306, 1339, 1362, 1374, 1456, 1478, 1482, 1491, 1503, 1516, 1517, 1629, 1688, 1694, 3022, 3050, 3054, 3059, 3068, 3090, 3114, 3118, 3118, 3133, 3146, 3152, 3163, 3169, 3194, 3213
Zero-point energy: 642.3 kJ/mol
Entropy at 298.15 K (vibrations below 60 cm^-1 counted as 60): 476.2 J/(mol K)
Rotational constants (GHz): 2.189, 0.263, 0.244

28
C11H16O
C 1.392 4.664 -0.410
O 0.066 5.151 -0.329
C -0.897 4.215 -0.202
C -0.744 2.881 -0.135
C -1.897 2.014 -0.004
C -1.878 0.667 0.078
C -0.696 -0.170 0.053
C -0.732 -1.510 0.134
C 0.461 -2.390 0.114
C 0.658 -3.417 1.261
C 1.225 -4.406 0.222
C 0.496 -3.591 -0.867
H 2.030 5.535 -0.516
H 1.660 4.118 0.496
H 1.511 4.010 -1.275
H -1.876 4.674 -0.158
H 0.240 2.440 -0.179
H -2.862 2.508 0.028
H -2.827 0.150 0.170
H 0.272 0.310 -0.036
H -1.697 -2.005 0.223
H 1.367 -1.793 -0.003
H 1.285 -3.121 2.100
H -0.308 -3.753 1.638
H 2.305 -4.306 0.131
H 0.973 -5.459 0.328
H 0.985 -3.445 -1.828
H -0.512 -3.972 -1.033